Computed enthalpies of isomers (gas phase, 298.15 K):

**C7H6N2 (±0.19 kcal/mol)**

{"isomer": "C=C(C#N)/C=C/CC#N", "enthalpy_above_the_lowest_of_these_kcal_per_mol": 0.0}
{"isomer": "C=C(C#N)/C=C\\CC#N", "enthalpy_above_the_lowest_of_these_kcal_per_mol": 4.5}

**C9H16BBrN6O5 (±0.3 kcal/mol)**

{"isomer": "C=COB(O)N1C[C@](NN)(O[C@@H](O)c2nonc2N)C[C@@H]1Br", "enthalpy_above_the_lowest_of_these_kcal_per_mol": 3.5}
{"isomer": "C=COB(O)N1C[C@](NN)(O[C@H](O)c2nonc2N)C[C@@H]1Br", "enthalpy_above_the_lowest_of_these_kcal_per_mol": 1.2}
{"isomer": "C=COB(O)N1C[C@](NN)(O[C@@H](O)c2nonc2N)C[C@H]1Br", "enthalpy_above_the_lowest_of_these_kcal_per_mol": 0.0}
{"isomer": "C=COB(O)N1C[C@](NN)(O[C@H](O)c2nonc2N)C[C@H]1Br", "enthalpy_above_the_lowest_of_these_kcal_per_mol": 0.7}

**C11H12BN5O4 (±0.9 kcal/mol)**

{"isomer": "CCc1nnc(C(=O)N(C)c2c[nH]cc2B(O)OC#N)o1", "enthalpy_above_the_lowest_of_these_kcal_per_mol": 0.0}
{"isomer": "C=COB(OCNc1ccccc1)c1nnnn1C(=O)O", "enthalpy_above_the_lowest_of_these_kcal_per_mol": 10.6}

**C10H13F5N2O4S2 (±0.3 kcal/mol)**

{"isomer": "CS(=O)(=O)C1(S(C)(=O)=O)C[C@](C(N)(F)F)(C(F)(F)F)C[C@H]1C#N", "enthalpy_above_the_lowest_of_these_kcal_per_mol": 0.0}
{"isomer": "CS(=O)(=O)C1(S(C)(=O)=O)C[C@](C(N)(F)F)(C(F)(F)F)C[C@@H]1C#N", "enthalpy_above_the_lowest_of_these_kcal_per_mol": 0.0}

**C7H10O2SSi (±0.5 kcal/mol)**

{"isomer": "O=C(C[SiH3])[C@H](O)c1cccs1", "enthalpy_above_the_lowest_of_these_kcal_per_mol": 0.0}
{"isomer": "O=C(Cc1cccs1)[C@H](O)[SiH3]", "enthalpy_above_the_lowest_of_these_kcal_per_mol": 5.9}

**C11H14N2O3 (±0.3 kcal/mol)**

{"isomer": "CN(C)CC(=O)O/N=C\\Oc1ccccc1", "enthalpy_above_the_lowest_of_these_kcal_per_mol": 0.0}
{"isomer": "CN(C)CC(=O)O/N=C/Oc1ccccc1", "enthalpy_above_the_lowest_of_these_kcal_per_mol": 1.0}

**C9H15N4O2PS (±0.3 kcal/mol)**

{"isomer": "CN[C@H](C)[P@@](CSC=O)C(=O)c1nnc(C)[nH]1", "enthalpy_above_the_lowest_of_these_kcal_per_mol": 1.3}
{"isomer": "CN[C@H](C)[P@](CSC=O)C(=O)c1nnc(C)[nH]1", "enthalpy_above_the_lowest_of_these_kcal_per_mol": 0.0}

**C10H12ClNO2 (±0.6 kcal/mol)**

{"isomer": "COC/C(Cc1ccc(Cl)cc1)=N/O", "enthalpy_above_the_lowest_of_these_kcal_per_mol": 61.7}
{"isomer": "CC(=O)O[C@H](Cl)Cc1ccc(N)cc1", "enthalpy_above_the_lowest_of_these_kcal_per_mol": 0.5}
{"isomer": "CC(=O)O[C@H](N)Cc1ccc(Cl)cc1", "enthalpy_above_the_lowest_of_these_kcal_per_mol": 0.0}
{"isomer": "OCCC/C(=N\\O)c1ccc(Cl)cc1", "enthalpy_above_the_lowest_of_these_kcal_per_mol": 49.3}